Computed vibrations of CCCc1ncccc1CO, C9H13NO (isolated molecules, harmonic):

Vibrational wavenumbers, cm⁻¹: 54, 83, 90, 103, 140, 240, 249, 273, 297, 335, 372, 417, 476, 550, 618, 627, 739, 754, 800, 834, 873, 886, 917, 965, 980, 997, 1046, 1062, 1065, 1097, 1120, 1150, 1186, 1215, 1250, 1263, 1282, 1311, 1323, 1336, 1363, 1390, 1417, 1425, 1478, 1490, 1496, 1505, 1507, 1517, 1525, 1620, 1638, 3025, 3027, 3035, 3060, 3071, 3105, 3108, 3116, 3117, 3169, 3174, 3210, 3836
Zero-point energy: 129.8 kcal/mol
Entropy at 298.15 K (vibrations below 60 cm^-1 counted as 60): 434.6 J/(mol K)
Rotational constants (GHz): 1.441, 0.856, 0.593